Computed positions (Å), molecules relaxed and distorted. Atoms in the order of the SMILES, hydrogens last

# C#C[C@H](c1ccccc1)N(C)C

Relaxed:
{"atoms": ["C", "C", "C", "C", "C", "C", "C", "C", "C", "N", "C", "C", "H", "H", "H", "H", "H", "H", "H", "H", "H", "H", "H", "H", "H"],
 "positions": [[0.458, -3.141, 0.046], [0.626, -1.955, -0.091], [0.82, -0.514, -0.344], [0.27, 0.361, 0.771], [0.412, 1.744, 0.647], [-0.065, 2.591, 1.636], [-0.694, 2.067, 2.762], [-0.838, 0.693, 2.89], [-0.356, -0.159, 1.898], [0.289, -0.084, -1.639], [0.986, -0.725, -2.74], [-1.146, -0.291, -1.75], [0.319, -4.186, 0.184], [1.899, -0.343, -0.393], [0.885, 2.145, -0.24], [0.051, 3.661, 1.529], [-1.067, 2.727, 3.533], [-1.327, 0.277, 3.76], [-0.47, -1.229, 2.0], [2.057, -0.545, -2.649], [0.642, -0.289, -3.676], [0.817, -1.81, -2.779], [-1.486, 0.134, -2.694], [-1.657, 0.223, -0.937], [-1.424, -1.353, -1.724]]}

0.488 eV higher:
{"atoms": ["C", "C", "C", "C", "C", "C", "C", "C", "C", "N", "C", "C", "H", "H", "H", "H", "H", "H", "H", "H", "H", "H", "H", "H", "H"],
 "positions": [[0.47, -3.136, -0.005], [0.606, -1.965, -0.083], [0.809, -0.495, -0.349], [0.294, 0.355, 0.769], [0.418, 1.768, 0.627], [-0.056, 2.587, 1.625], [-0.644, 2.023, 2.792], [-0.856, 0.701, 2.897], [-0.357, -0.166, 1.904], [0.3, -0.084, -1.617], [0.932, -0.751, -2.726], [-1.146, -0.268, -1.739], [0.285, -4.201, 0.182], [1.862, -0.354, -0.397], [0.873, 2.13, -0.245], [0.029, 3.653, 1.495], [-1.055, 2.754, 3.518], [-1.322, 0.317, 3.759], [-0.494, -1.257, 1.936], [2.023, -0.538, -2.643], [0.638, -0.304, -3.661], [0.839, -1.768, -2.802], [-1.494, 0.132, -2.697], [-1.69, 0.233, -0.943], [-1.423, -1.331, -1.692]]}

# COc1ccc(/C=C\C=C\C(N)=O)cc1

2.043 eV higher:
{"atoms": ["C", "O", "C", "C", "C", "C", "C", "C", "C", "C", "C", "N", "O", "C", "C", "H", "H", "H", "H", "H", "H", "H", "H", "H", "H", "H", "H", "H"],
 "positions": [[4.29, -0.903, 1.879], [3.165, -0.85, 2.798], [2.044, -0.373, 2.299], [0.933, -0.318, 3.085], [-0.256, 0.116, 2.716], [-0.423, 0.629, 1.346], [-1.756, 1.115, 1.0], [-2.348, 1.023, -0.229], [-1.826, 0.278, -1.332], [-2.406, 0.228, -2.504], [-1.855, -0.572, -3.593], [-2.608, -0.545, -4.812], [-0.89, -1.19, -3.556], [0.647, 0.654, 0.585], [1.867, 0.127, 0.921], [4.139, -1.559, 1.064], [5.047, -1.367, 2.368], [4.59, 0.13, 1.563], [1.088, -0.69, 4.125], [-1.079, 0.215, 3.431], [-2.298, 1.714, 1.757], [-3.386, 1.47, -0.292], [-0.973, -0.306, -1.231], [-3.416, 0.887, -2.77], [-3.635, -0.103, -4.781], [-2.318, -1.226, -5.561], [0.51, 1.103, -0.432], [2.66, 0.142, 0.281]]}

Relaxed:
{"atoms": ["C", "O", "C", "C", "C", "C", "C", "C", "C", "C", "C", "N", "O", "C", "C", "H", "H", "H", "H", "H", "H", "H", "H", "H", "H", "H", "H", "H"],
 "positions": [[4.323, -0.897, 1.845], [3.218, -0.843, 2.729], [2.06, -0.338, 2.234], [0.979, -0.319, 3.12], [-0.243, 0.175, 2.706], [-0.436, 0.646, 1.398], [-1.758, 1.145, 1.009], [-2.367, 1.019, -0.188], [-1.866, 0.271, -1.321], [-2.454, 0.267, -2.526], [-1.893, -0.553, -3.627], [-2.611, -0.518, -4.787], [-0.862, -1.194, -3.526], [0.662, 0.644, 0.54], [1.902, 0.156, 0.943], [4.098, -1.509, 0.971], [5.133, -1.348, 2.407], [4.618, 0.103, 1.522], [1.123, -0.696, 4.121], [-1.074, 0.183, 3.399], [-2.309, 1.656, 1.791], [-3.339, 1.483, -0.311], [-0.987, -0.348, -1.198], [-3.34, 0.864, -2.717], [-3.535, -0.132, -4.809], [-2.333, -1.144, -5.52], [0.565, 1.054, -0.456], [2.727, 0.178, 0.249]]}